**Conformers (calculated, isolated molecules, atoms numbered as in the SMILES, hydrogens last, ±0.4 kJ/mol)**

OCc1cnc(Br)nn1:

conformer: shape | relative energy (kJ/mol)
1: H10-O1-C2-C3 -1°; O1-C2-C3-C4 -180°; hydrogen bond O1-H···N9 2.03 Å | 0.0
2: H10-O1-C2-C3 -180°; O1-C2-C3-C4 0° | 1.8
3: H10-O1-C2-C3 -68°; O1-C2-C3-C4 -73° | 3.5

13
OCc1cnc(Br)nn1 conformer 1, 0.0 kJ/mol
O 0.691 -0.498 2.537
C 0.572 0.567 1.637
C 0.101 0.124 0.279
C -0.089 1.013 -0.789
N -0.502 0.583 -1.964
C -0.712 -0.737 -2.024
Br -1.300 -1.415 -3.669
N -0.554 -1.626 -1.061
N -0.134 -1.166 0.123
H 0.424 -1.297 2.066
H 1.539 1.068 1.524
H -0.133 1.308 2.025
H 0.097 2.075 -0.683

13
OCc1cnc(Br)nn1 conformer 2, 1.8 kJ/mol
O 1.623 1.628 -0.721
C 1.552 0.668 0.315
C 0.234 -0.038 0.207
C -0.711 0.251 -0.781
N -1.858 -0.409 -0.826
C -2.001 -1.327 0.125
Br -3.607 -2.301 0.126
N -1.142 -1.648 1.084
N 0.007 -0.977 1.117
H 2.465 2.080 -0.659
H 1.618 1.132 1.302
H 2.350 -0.073 0.236
H -0.532 1.012 -1.525

13
OCc1cnc(Br)nn1 conformer 3, 3.5 kJ/mol
O 0.486 -2.398 -0.679
C 1.066 -1.432 0.182
C 0.261 -0.166 0.194
C 0.258 0.728 -0.884
N -0.494 1.812 -0.870
C -1.224 1.951 0.238
Br -2.320 3.470 0.334
N -1.273 1.146 1.287
N -0.504 0.054 1.256
H -0.346 -2.678 -0.292
H 2.063 -1.243 -0.213
H 1.155 -1.798 1.205
H 0.873 0.555 -1.758

OCc1cnc2cc(OC(F)(F)F)ccc2c1:

1: H18-O1-C2-C3 65°; O1-C2-C3-C4 -156°; C7-C8-O9-C10 2°; C8-O9-C10-F11 179° | 0.0
2: H18-O1-C2-C3 178°; O1-C2-C3-C4 178°; C7-C8-O9-C10 -3°; C8-O9-C10-F11 -60° | 0.3
3: H18-O1-C2-C3 65°; O1-C2-C3-C4 -158°; C7-C8-O9-C10 -159°; C8-O9-C10-F11 50° | 3.3
4: H18-O1-C2-C3 171°; O1-C2-C3-C4 -59°; C7-C8-O9-C10 2°; C8-O9-C10-F11 -62° | 3.4
5: H18-O1-C2-C3 178°; O1-C2-C3-C4 179°; C7-C8-O9-C10 178°; C8-O9-C10-F11 -60° | 3.5

OCc1cnc2nnncc2c1:

1: H13-O1-C2-C3 -180°; O1-C2-C3-C4 -180° | 0.0
2: H13-O1-C2-C3 -76°; O1-C2-C3-C4 166° | 1.9
3: H13-O1-C2-C3 -170°; O1-C2-C3-C4 50° | 5.1

18
OCc1cnc2nnncc2c1 conformer 1, 0.0 kJ/mol
O -2.720 -0.878 -1.119
C -2.521 -0.071 0.023
C -1.049 0.120 0.230
C -0.608 0.902 1.334
N 0.642 1.156 1.635
C 1.573 0.616 0.810
N 2.878 0.883 1.126
N 3.831 0.414 0.402
N 3.593 -0.360 -0.705
C 2.358 -0.634 -1.035
C 1.250 -0.166 -0.299
C -0.105 -0.422 -0.598
H -3.662 -0.995 -1.249
H -2.950 -0.537 0.915
H -2.993 0.909 -0.100
H -1.352 1.334 1.996
H 2.221 -1.250 -1.916
H -0.388 -1.022 -1.451

18
OCc1cnc2nnncc2c1 conformer 2, 1.9 kJ/mol
O 1.973 -1.454 2.061
C 2.289 -0.506 1.064
C 1.083 -0.013 0.307
C 1.201 1.144 -0.513
N 0.240 1.665 -1.238
C -0.957 1.030 -1.183
N -1.958 1.576 -1.941
N -3.128 1.044 -1.954
N -3.428 -0.077 -1.220
C -2.495 -0.622 -0.484
C -1.184 -0.108 -0.410
C -0.129 -0.645 0.358
H 1.594 -0.993 2.812
H 2.832 0.347 1.480
H 2.965 -1.010 0.374
H 2.156 1.658 -0.554
H -2.780 -1.505 0.076
H -0.273 -1.530 0.963

18
OCc1cnc2nnncc2c1 conformer 3, 5.1 kJ/mol
O 1.196 -2.105 2.242
C -0.075 -1.537 1.973
C 0.028 -0.764 0.692
C 0.597 -1.391 -0.455
N 0.718 -0.835 -1.637
C 0.263 0.438 -1.749
N 0.382 1.008 -2.988
N -0.013 2.215 -3.190
N -0.560 2.981 -2.192
C -0.696 2.464 -0.999
C -0.298 1.149 -0.688
C -0.415 0.523 0.571
H 1.107 -2.721 2.971
H -0.392 -0.869 2.777
H -0.831 -2.320 1.863
H 0.969 -2.403 -0.357
H -1.136 3.107 -0.245
H -0.843 1.057 1.410

OCc1cncc(C(F)F)c1F:

1: H13-O1-C2-C3 -72°; O1-C2-C3-C4 -112°; C6-C7-C8-F9 14° | 0.0
2: H13-O1-C2-C3 178°; O1-C2-C3-C4 0°; C6-C7-C8-F9 12° | 1.3
3: H13-O1-C2-C3 73°; O1-C2-C3-C4 16°; C6-C7-C8-F9 17° | 1.4
4: H13-O1-C2-C3 -72°; O1-C2-C3-C4 -16°; C6-C7-C8-F9 11° | 1.8

18
OCc1cncc(C(F)F)c1F conformer 1, 0.0 kJ/mol
O 0.800 -2.970 -0.624
C 1.008 -2.191 0.541
C 0.797 -0.723 0.303
C 1.829 0.210 0.343
N 1.682 1.519 0.128
C 0.455 1.960 -0.142
C -0.666 1.135 -0.206
C -2.044 1.655 -0.479
F -1.984 2.925 -0.944
F -2.763 1.684 0.675
C -0.456 -0.212 0.017
F -1.500 -1.055 -0.047
H -0.142 -2.993 -0.803
H 0.362 -2.530 1.355
H 2.040 -2.358 0.841
H 2.835 -0.128 0.563
H 0.346 3.020 -0.323
H -2.597 1.053 -1.197

18
OCc1cncc(C(F)F)c1F conformer 2, 1.3 kJ/mol
O -0.193 -1.603 -2.925
C -0.755 -1.545 -1.630
C -0.068 -0.457 -0.859
C 0.953 0.332 -1.384
N 1.573 1.304 -0.708
C 1.192 1.525 0.548
C 0.189 0.801 1.188
C -0.219 1.048 2.607
F 0.328 2.201 3.061
F 0.240 0.047 3.405
C -0.429 -0.189 0.447
F -1.410 -0.910 1.010
H -0.618 -2.315 -3.404
H -1.828 -1.334 -1.674
H -0.628 -2.493 -1.100
H 1.274 0.164 -2.401
H 1.698 2.318 1.081
H -1.298 1.106 2.740

18
OCc1cncc(C(F)F)c1F conformer 3, 1.4 kJ/mol
O 1.186 2.885 -1.434
C 0.722 1.579 -1.703
C 0.204 0.876 -0.473
C -0.106 1.544 0.709
N -0.579 0.955 1.811
C -0.765 -0.363 1.772
C -0.489 -1.147 0.656
C -0.677 -2.632 0.641
F -1.479 -3.015 1.663
F 0.519 -3.255 0.818
C -0.006 -0.491 -0.461
F 0.264 -1.201 -1.566
H 2.021 2.821 -0.966
H -0.086 1.691 -2.425
H 1.493 0.968 -2.176
H 0.040 2.614 0.757
H -1.158 -0.827 2.666
H -1.106 -3.001 -0.289

18
OCc1cncc(C(F)F)c1F conformer 4, 1.8 kJ/mol
O 2.242 -1.171 -2.324
C 2.104 -0.686 -1.005
C 0.704 -0.219 -0.695
C -0.245 0.037 -1.683
N -1.492 0.451 -1.447
C -1.848 0.639 -0.177
C -0.993 0.429 0.901
C -1.400 0.671 2.322
F -2.738 0.863 2.401
F -0.804 1.801 2.789
C 0.286 -0.006 0.605
F 1.143 -0.231 1.611
H 1.797 -2.019 -2.384
H 2.411 -1.433 -0.269
H 2.795 0.151 -0.919
H 0.031 -0.104 -2.719
H -2.861 0.970 0.002
H -1.131 -0.143 2.992

OCc1cncc(CC[C@H]2SCNC[C@H](O)[C@@H](SCCl)[C@H]2F)c1:

1: H24-O1-C2-C3 -55°; O1-C2-C3-C4 -55°; C6-C7-C8-C9 -92°; C7-C8-C9-C10 -169°; C8-C9-C10-S11 -180° | 0.0
2: H24-O1-C2-C3 49°; O1-C2-C3-C4 -124°; C6-C7-C8-C9 61°; C7-C8-C9-C10 85°; C8-C9-C10-S11 -178° | 0.6
3: H24-O1-C2-C3 55°; O1-C2-C3-C4 -120°; C6-C7-C8-C9 141°; C7-C8-C9-C10 -49°; C8-C9-C10-S11 172° | 3.7
4: H24-O1-C2-C3 -60°; O1-C2-C3-C4 -40°; C6-C7-C8-C9 -61°; C7-C8-C9-C10 -78°; C8-C9-C10-S11 -65° | 4.5
5: H24-O1-C2-C3 58°; O1-C2-C3-C4 -123°; C6-C7-C8-C9 -95°; C7-C8-C9-C10 -174°; C8-C9-C10-S11 178° | 9.4

OCc1cncc(CC[C@H]2SCNC[C@H](O)[C@@H](SCCl)[C@@H]2F)c1:

1: H24-O1-C2-C3 -75°; O1-C2-C3-C4 155°; C6-C7-C8-C9 -38°; C7-C8-C9-C10 -32°; C8-C9-C10-S11 -177°; hydrogen bond O16-H···N5 2.17 Å | 0.0
2: H24-O1-C2-C3 171°; O1-C2-C3-C4 -49°; C6-C7-C8-C9 -117°; C7-C8-C9-C10 49°; C8-C9-C10-S11 63° | 1.0
3: H24-O1-C2-C3 -172°; O1-C2-C3-C4 -146°; C6-C7-C8-C9 -73°; C7-C8-C9-C10 -63°; C8-C9-C10-S11 160° | 2.3
4: H24-O1-C2-C3 -45°; O1-C2-C3-C4 135°; C6-C7-C8-C9 -67°; C7-C8-C9-C10 -58°; C8-C9-C10-S11 162°; hydrogen bond O1-H···O16 1.94 Å; hydrogen bond O16-H···N13 2.03 Å | 2.8
5: H24-O1-C2-C3 56°; O1-C2-C3-C4 -123°; C6-C7-C8-C9 91°; C7-C8-C9-C10 179°; C8-C9-C10-S11 164°; hydrogen bond O16-H···N13 2.03 Å | 11.6